## Calculated conformers (gas phase, atoms numbered as in the SMILES, hydrogens last, ±0.4 kJ/mol)

### C#CCC(C)(C)[C@]1(/C=N/O)CN[C@@](F)(CC(C)(C)C)[C@@H](P(C)C)C1

{"conformer": "1", "shape": "C2-C3-C4-C5 -54°; C3-C4-C7-C8 71°; C4-C7-C8-N9 -116°; C8-N9-O10-H35 -179°; N12-C13-C15-C16 -55°", "delta_e_kj_per_mol": 0.00}
{"conformer": "2", "shape": "C2-C3-C4-C5 -158°; C3-C4-C7-C8 70°; C4-C7-C8-N9 -95°; C8-N9-O10-H35 175°; N12-C13-C15-C16 -149°; C4 on C7 equatorial; C8 on C7 axial; F14 on C13 axial; C15 on C13 equatorial; P21 on C20 axial", "delta_e_kj_per_mol": 8.47}
{"conformer": "3", "shape": "C2-C3-C4-C5 63°; C3-C4-C7-C8 72°; C4-C7-C8-N9 -99°; C8-N9-O10-H35 179°; N12-C13-C15-C16 -47°", "delta_e_kj_per_mol": 8.92}
{"conformer": "4", "shape": "C2-C3-C4-C5 -51°; C3-C4-C7-C8 -179°; C4-C7-C8-N9 83°; C8-N9-O10-H35 -176°; N12-C13-C15-C16 -53°; C4 on C7 equatorial; C8 on C7 axial; F14 on C13 axial; C15 on C13 equatorial; P21 on C20 axial", "delta_e_kj_per_mol": 13.86}
{"conformer": "5", "shape": "C2-C3-C4-C5 -161°; C3-C4-C7-C8 65°; C4-C7-C8-N9 -10°; C8-N9-O10-H35 -179°; N12-C13-C15-C16 -55°", "delta_e_kj_per_mol": 17.59}

### C#CCC(C)(C)[C@]12CCC[C@H]1C2

{"conformer": "1", "shape": "C2-C3-C4-C5 174°; C3-C4-C7-C8 47°", "delta_e_kj_per_mol": 0.00}
{"conformer": "2", "shape": "C2-C3-C4-C5 65°; C3-C4-C7-C8 -50°", "delta_e_kj_per_mol": 0.67}
{"conformer": "3", "shape": "C2-C3-C4-C5 -58°; C3-C4-C7-C8 -55°", "delta_e_kj_per_mol": 1.71}
{"conformer": "4", "shape": "C2-C3-C4-C5 -57°; C3-C4-C7-C8 70°", "delta_e_kj_per_mol": 1.77}
{"conformer": "5", "shape": "C2-C3-C4-C5 58°; C3-C4-C7-C8 -165°", "delta_e_kj_per_mol": 6.08}

### C#CCC(C)(C)[C@H]1C[C@H](Cl)N[C@H]1N[C@@H](O)c1noc(Cl)n1

{"conformer": "1", "shape": "C2-C3-C4-C5 -61°; C3-C4-C7-C8 63°; N11-C12-N13-C14 -82°; C12-N13-C14-O15 56°; N13-C14-O15-H39 63°", "delta_e_kj_per_mol": 0.00}
{"conformer": "2", "shape": "C2-C3-C4-C5 -60°; C3-C4-C7-C8 -56°; N11-C12-N13-C14 -85°; C12-N13-C14-O15 54°; N13-C14-O15-H39 64°", "delta_e_kj_per_mol": 0.21}
{"conformer": "3", "shape": "C2-C3-C4-C5 59°; C3-C4-C7-C8 176°; N11-C12-N13-C14 -83°; C12-N13-C14-O15 59°; N13-C14-O15-H39 83°", "delta_e_kj_per_mol": 3.49}
{"conformer": "4", "shape": "C2-C3-C4-C5 -61°; C3-C4-C7-C8 -59°; N11-C12-N13-C14 -90°; C12-N13-C14-O15 57°; N13-C14-O15-H39 -171°", "delta_e_kj_per_mol": 3.56}
{"conformer": "5", "shape": "C2-C3-C4-C5 178°; C3-C4-C7-C8 55°; N11-C12-N13-C14 -87°; C12-N13-C14-O15 59°; N13-C14-O15-H39 -177°", "delta_e_kj_per_mol": 11.30}

### C#CCC(C)(C)[C@H]1C[C@@H](Cl)N[C@H]1N[C@H](O)c1noc(Cl)n1

{"conformer": "1", "shape": "C2-C3-C4-C5 -64°; C3-C4-C7-C8 -53°; N11-C12-N13-C14 -53°; C12-N13-C14-O15 71°; N13-C14-O15-H39 -43°; hydrogen bond O15-H···N11 2.00 Å", "delta_e_kj_per_mol": 0.00}
{"conformer": "2", "shape": "C2-C3-C4-C5 -174°; C3-C4-C7-C8 -60°; N11-C12-N13-C14 39°; C12-N13-C14-O15 -72°; N13-C14-O15-H39 57°; hydrogen bond O15-H···N11 2.06 Å", "delta_e_kj_per_mol": 4.18}
{"conformer": "3", "shape": "C2-C3-C4-C5 -61°; C3-C4-C7-C8 -55°; N11-C12-N13-C14 35°; C12-N13-C14-O15 -74°; N13-C14-O15-H39 61°; hydrogen bond O15-H···N11 2.10 Å", "delta_e_kj_per_mol": 4.61}
{"conformer": "4", "shape": "C2-C3-C4-C5 -175°; C3-C4-C7-C8 -58°; N11-C12-N13-C14 -62°; C12-N13-C14-O15 -69°; N13-C14-O15-H39 -65°", "delta_e_kj_per_mol": 6.28}
{"conformer": "5", "shape": "C2-C3-C4-C5 -59°; C3-C4-C7-C8 72°; N11-C12-N13-C14 -60°; C12-N13-C14-O15 -70°; N13-C14-O15-H39 -66°", "delta_e_kj_per_mol": 6.38}

### C#CCC(C)(C)[C@H]1C[C@@H](Cl)N[C@H]1N[C@@H](O)c1noc(Cl)n1

{"conformer": "1", "shape": "C2-C3-C4-C5 61°; C3-C4-C7-C8 72°; N11-C12-N13-C14 -57°; C12-N13-C14-O15 73°; N13-C14-O15-H39 -42°; hydrogen bond O15-H···N11 2.02 Å", "delta_e_kj_per_mol": 0.00}
{"conformer": "2", "shape": "C2-C3-C4-C5 -62°; C3-C4-C7-C8 67°; N11-C12-N13-C14 -79°; C12-N13-C14-O15 51°; N13-C14-O15-H39 41°", "delta_e_kj_per_mol": 1.08}
{"conformer": "3", "shape": "C2-C3-C4-C5 -65°; C3-C4-C7-C8 -61°; N11-C12-N13-C14 -100°; C12-N13-C14-O15 -71°; N13-C14-O15-H39 165°; hydrogen bond N11-H···N17 2.16 Å; hydrogen bond O15-H···N21 2.24 Å", "delta_e_kj_per_mol": 3.12}
{"conformer": "4", "shape": "C2-C3-C4-C5 174°; C3-C4-C7-C8 77°; N11-C12-N13-C14 -60°; C12-N13-C14-O15 174°; N13-C14-O15-H39 60°", "delta_e_kj_per_mol": 8.92}
{"conformer": "5", "shape": "C2-C3-C4-C5 175°; C3-C4-C7-C8 78°; N11-C12-N13-C14 -69°; C12-N13-C14-O15 -62°; N13-C14-O15-H39 130°; hydrogen bond O15-H···N17 2.17 Å", "delta_e_kj_per_mol": 12.53}

### C#CCC(C)(C)[C@H]1CCCc2nsnc2[C@H]1/N=C/C1CC1

{"conformer": "1", "shape": "C2-C3-C4-C5 64°; C3-C4-C7-C8 -48°; C15-C16-N17-C18 -105°; N17-C18-C19-C20 26°", "delta_e_kj_per_mol": 0.00}
{"conformer": "2", "shape": "C2-C3-C4-C5 -177°; C3-C4-C7-C8 -167°; C15-C16-N17-C18 -15°; N17-C18-C19-C20 -146°", "delta_e_kj_per_mol": 0.18}
{"conformer": "3", "shape": "C2-C3-C4-C5 -56°; C3-C4-C7-C8 -71°; C15-C16-N17-C18 -102°; N17-C18-C19-C20 47°", "delta_e_kj_per_mol": 4.59}
{"conformer": "4", "shape": "C2-C3-C4-C5 60°; C3-C4-C7-C8 173°; C15-C16-N17-C18 -106°; N17-C18-C19-C20 27°", "delta_e_kj_per_mol": 4.83}